**Reaction thermochemistry, computed (gas phase, 298.15 K, ±0.6 kcal/mol)**

reaction: type; heat of reaction (kcal/mol); ΔG (kcal/mol); log10 K
CC(=O)NC1CO1 + ClCl ⇌ CC(=O)NC1(Cl)CO1 + Cl: chlorination of a saturated carbon; -28.8; -27.9; 20.4
CC(=O)NC1CO1 + O ⇌ CC(=O)NC(O)CO: opening of the epoxide with water; -27.7; -15.7; 11.5
CC(=O)NC1CO1 + O ⇌ CC(=O)O + NC1CO1: hydrolysis of the C(=O)-N bond; 1.1; 0.5; -0.4
CC(=O)NC1CO1 + ClCl ⇌ CC(=O)NC1OC1Cl + Cl: chlorination of a saturated carbon; -31.8; -31.1; 22.8
CC(C)c1nnc(S)s1 + ClCl ⇌ CC(C)(Cl)c1nnc(S)s1 + Cl: chlorination of a saturated carbon; -30.2; -29.2; 21.4
CC(C)c1nnc(S)s1 + ClCl ⇌ CC(CCl)c1nnc(S)s1 + Cl: chlorination of a saturated carbon; -27.6; -26.9; 19.7
CC(C)c1nnc(S)s1 + C ⇌ CCC + Cc1nnc(S)s1: exchange of groups with methane; 4.4; 2.3; -1.7
SC1CCC(S)CC1 + ClCl ⇌ SC1CCC(S)C(Cl)C1 + Cl: chlorination of a saturated carbon; -30.9; -30.4; 22.3
SC1CCC(S)CC1 + ClCl ⇌ SC1CCC(S)(Cl)CC1 + Cl: chlorination of a saturated carbon; -30.4; -29.7; 21.8